**Computed electron affinities of radicals (gas phase, 298.15 K, from a machine-learned potential, ±2 kJ/mol)**

radical	anion	electron affinity (kJ/mol)
[NH]CCNC(=O)C(N)C1CC1	[NH-]CCNC(=O)C(N)C1CC1	142.7
NCC[N]C(=O)C(N)C1CC1	NCC[N-]C(=O)C(N)C1CC1	287.4
NCCNC(=O)[C](N)C1CC1	NCCNC(=O)[C-](N)C1CC1	92.1
[NH]C(C(=O)NCCN)C1CC1	[NH-]C(C(=O)NCCN)C1CC1	178.8
[NH]CCNC(=O)C(N)CN	[NH-]CCNC(=O)C(N)CN	143.8
NCC[N]C(=O)C(N)CN	NCC[N-]C(=O)C(N)CN	294.8
NCCNC(=O)[C](N)CN	NCCNC(=O)[C-](N)CN	114.0
[NH]C(CN)C(=O)NCCN	[NH-]C(CN)C(=O)NCCN	179.2
NCC[N]C(=O)C(N)CO	NCC[N-]C(=O)C(N)CO	296.8
NCCNC(=O)[C](N)CO	NCCNC(=O)[C-](N)CO	136.6
[NH]C(CO)C(=O)NCCN	[NH-]C(CO)C(=O)NCCN	199.6
NCC[N]C(=O)C(N)N	NCC[N-]C(=O)C(N)N	295.8
NCCNC(=O)[C](N)N	NCCNC(=O)[C-](N)N	81.2
[NH]C(N)C(=O)NCCN	[NH-]C(N)C(=O)NCCN	174.1
NCC[N]C(=O)C(N)[N+](=O)[O-]	NCC[N-]C(=O)C(N)[N+](=O)[O-]	338.8
[NH]CCNC(=O)C(N)c1ccc(Cl)cc1	[NH-]CCNC(=O)C(N)c1ccc(Cl)cc1	155.0
NCC[N]C(=O)C(N)c1ccc(Cl)cc1	NCC[N-]C(=O)C(N)c1ccc(Cl)cc1	317.8
NCCNC(=O)[C](N)c1ccc(Cl)cc1	NCCNC(=O)[C-](N)c1ccc(Cl)cc1	163.4
[NH]C(C(=O)NCCN)c1ccc(Cl)cc1	[NH-]C(C(=O)NCCN)c1ccc(Cl)cc1	202.9
[NH]CCNC(=O)C(N)c1ccccc1	[NH-]CCNC(=O)C(N)c1ccccc1	131.6
NCC[N]C(=O)C(N)c1ccccc1	NCC[N-]C(=O)C(N)c1ccccc1	303.3
NCCNC(=O)[C](N)c1ccccc1	NCCNC(=O)[C-](N)c1ccccc1	154.0
[NH]C(C(=O)NCCN)c1ccccc1	[NH-]C(C(=O)NCCN)c1ccccc1	173.8
NC[N]C(=O)C(N)Br	NC[N-]C(=O)C(N)Br	315.8